## Bonds broken and formed (calculated, isolated molecules, 298.15 K, bond dissociation enthalpies in kJ/mol, ±2 kJ/mol)

O=CN(O)c1cnon1 + hydrogen fluoride, F -> O=CF + ONc1cnon1
Broken: C-N in O=CN(O)c1cnon1 295.0, F-H in hydrogen fluoride, F 570.3
Formed: C-F in O=CF 504.0, N-H in ONc1cnon1 329.8
ΔH = 865.3 - 833.8 = 31.5 kJ/mol